Effects of one substituent, calculated (isolated molecules, 298.15 K, ±0.5 kcal/mol)

Bond dissociation enthalpy:

substituent     molecule                     product                              bond dissociation enthalpy (kcal/mol)
vinyl           C=CC(NCC(C)=O)C(=O)O         C=C[C](NCC(C)=O)C(=O)O + [H]         71.6
H               CC(=O)CNCC(=O)O              CC(=O)CN[CH]C(=O)O + [H]             79.5
phenoxy         CC(=O)CNC(Oc1ccccc1)C(=O)O   CC(=O)CN[C](Oc1ccccc1)C(=O)O + [H]   80.2
2-hydroxyethyl  CC(=O)CNC(CCO)C(=O)O         CC(=O)CN[C](CCO)C(=O)O + [H]         81.3
tert-butyl      CC(=O)CNC(C(=O)O)C(C)(C)C    CC(=O)CN[C](C(=O)O)C(C)(C)C + [H]    82.1
methylsulfonyl  CC(=O)CNC(C(=O)O)S(C)(=O)=O  CC(=O)CN[C](C(=O)O)S(C)(=O)=O + [H]  82.2
acetoxy         CC(=O)CNC(OC(C)=O)C(=O)O     CC(=O)CN[C](OC(C)=O)C(=O)O + [H]     84.7

substituent      molecule                    product                           bond dissociation enthalpy (kcal/mol)
dimethylamino    CN(C)c1cccc(Cl)c1           CN(C)c1[c]ccc(Cl)c1 + [H]         111.9
tert-butyl       CC(C)(C)c1cccc(Cl)c1        CC(C)(C)c1[c]ccc(Cl)c1 + [H]      112.1
isopropyl        CC(C)c1cccc(Cl)c1           CC(C)c1[c]ccc(Cl)c1 + [H]         112.8
methyl           Cc1cccc(Cl)c1               Cc1[c]ccc(Cl)c1 + [H]             113.3
fluoromethyl     FCc1cccc(Cl)c1              FCc1[c]ccc(Cl)c1 + [H]            113.3
H                Clc1ccccc1 (chlorobenzene)  Clc1cc[c]cc1 + [H]                113.4
methoxy          COc1cccc(Cl)c1              COc1[c]ccc(Cl)c1 + [H]            113.4
amino            Nc1cccc(Cl)c1               Nc1[c]ccc(Cl)c1 + [H]             113.9
carboxy          O=C(O)c1cccc(Cl)c1          O=C(O)c1[c]ccc(Cl)c1 + [H]        114.7
ethynyl          C#Cc1cccc(Cl)c1             C#Cc1[c]ccc(Cl)c1 + [H]           114.7
trifluoromethyl  FC(F)(F)c1cccc(Cl)c1        FC(F)(F)c1[c]ccc(Cl)c1 + [H]      114.9
methylsulfonyl   CS(=O)(=O)c1cccc(Cl)c1      CS(=O)(=O)c1[c]ccc(Cl)c1 + [H]    115.2
nitro            O=[N+]([O-])c1cccc(Cl)c1    O=[N+]([O-])c1[c]ccc(Cl)c1 + [H]  116.3

Esterification with methanol with CO:

substituent     molecule                 product                       reaction enthalpy (kcal/mol)
silyl           C=CCC(C[SiH3])C(=O)O     C=CCC(C[SiH3])C(=O)OC + O     -5.6
formyl          C=CCC(CC=O)C(=O)O        C=CCC(CC=O)C(=O)OC + O        -5.6
isopropenyl     C=CCC(CC(=C)C)C(=O)O     C=CCC(CC(=C)C)C(=O)OC + O     -5.5
dihydroxyboryl  C=CCC(CB(O)O)C(=O)O      C=CCC(CB(O)O)C(=O)OC + O      -5.3
H               C=CCC(C)C(=O)O           C=CCC(C)C(=O)OC + O           -5.1
benzyl          C=CCC(CCc1ccccc1)C(=O)O  C=CCC(CCc1ccccc1)C(=O)OC + O  -4.5